# Bond dissociation enthalpies, calculated (isolated molecules, 298.15 K, machine-learned potential, ±0.5 kcal/mol)

## Sc1cc(-c2ccccc2)ccn1

| bond | radicals formed | bond dissociation enthalpy (kcal/mol) |
| --- | --- | --- |
| C-C | Sc1c[c]ccn1 + [c]1ccccc1 | 118.0 |
| C-H | Sc1cc(-c2ccccc2)[c]cn1 + [H] | 114.0 |
| C-H | Sc1[c]c(-c2ccccc2)ccn1 + [H] | 113.4 |
| C-H | Sc1cc(-c2cc[c]cc2)ccn1 + [H] | 113.1 |
| C-H | Sc1cc(-c2c[c]ccc2)ccn1 + [H] | 112.8 |
| C-H | Sc1cc(-c2[c]cccc2)ccn1 + [H] | 112.6 |
| C-H | Sc1cc(-c2ccccc2)c[c]n1 + [H] | 108.0 |
| S-H | [S]c1cc(-c2ccccc2)ccn1 + [H] | 86.2 |
| C-S | [SH] + [c]1cc(-c2ccccc2)ccn1 | 85.2 |

## CCOC(=O)C(N)F

| bond | radicals formed | bond dissociation enthalpy (kcal/mol) |
| --- | --- | --- |
| N-H | CCOC(=O)C([NH])F + [H] | 105.9 |
| C-H | [CH2]COC(=O)C(N)F + [H] | 103.0 |
| C-O | CC[O] + NC(F)[C]=O | 101.0 |
| C-H | C[CH]OC(=O)C(N)F + [H] | 98.3 |
| C-F | CCOC(=O)[CH]N + [F] | 98.2 |
| C-O | [CH2]C + NC(F)C([O])=O | 92.5 |
| C-C | [CH3] + [CH2]OC(=O)C(N)F | 91.1 |
| C-C | CCO[C]=O + N[CH]F | 89.8 |
| C-N | CCOC(=O)[CH]F + [NH2] | 88.8 |
| C-H | CCOC(=O)[C](N)F + [H] | 88.6 |

## CS(=O)C=CC=CO

| bond | radicals formed | bond dissociation enthalpy (kcal/mol) |
| --- | --- | --- |
| C-C | [CH]=CS(C)=O + [CH]=CO | 118.1 |
| C-O | [CH]=CC=CS(C)=O + [OH] | 111.2 |
| C-H | CS(=O)[C]=CC=CO + [H] | 110.4 |
| C-H | CS(=O)C=CC=[C]O + [H] | 110.2 |
| C-H | CS(=O)C=C[C]=CO + [H] | 105.3 |
| C-H | CS(=O)C=[C]C=CO + [H] | 104.1 |
| C-H | [CH2]S(=O)C=CC=CO + [H] | 102.4 |
| O-H | CS(=O)C=CC=C[O] + [H] | 76.8 |
| C-S | C[S]=O + [CH]=CC=CO | 66.3 |
| C-S | [CH3] + O=[S]C=CC=CO | 49.2 |

## FC(F)(F)CNCCc1ccccc1

| bond | radicals formed | bond dissociation enthalpy (kcal/mol) |
| --- | --- | --- |
| C-F | [F] + F[C](F)CNCCc1ccccc1 | 127.1 |
| C-H | FC(F)(F)CNCCc1cc[c]cc1 + [H] | 113.0 |
| C-H | FC(F)(F)CNCCc1[c]cccc1 + [H] | 112.6 |
| C-H | FC(F)(F)CNCCc1c[c]ccc1 + [H] | 112.6 |
| C-C | [CH2]CNCC(F)(F)F + [c]1ccccc1 | 103.7 |
| N-H | FC(F)(F)C[N]CCc1ccccc1 + [H] | 95.9 |
| C-H | FC(F)(F)CN[CH]Cc1ccccc1 + [H] | 92.7 |
| C-C | F[C](F)F + [CH2]NCCc1ccccc1 | 92.2 |
| C-H | FC(F)(F)[CH]NCCc1ccccc1 + [H] | 90.5 |
| C-H | FC(F)(F)CNC[CH]c1ccccc1 + [H] | 90.3 |
| C-N | [NH]CC(F)(F)F + [CH2]Cc1ccccc1 | 85.8 |
| C-N | [CH2]C(F)(F)F + [NH]CCc1ccccc1 | 85.5 |
| C-C | [CH2]NCC(F)(F)F + [CH2]c1ccccc1 | 71.7 |

## ClCC1C=CC(c2ccc(Cl)cc2)C=C1

| bond | radicals formed | bond dissociation enthalpy (kcal/mol) |
| --- | --- | --- |
| C-H | ClCC1C=CC(c2c[c]c(Cl)cc2)C=C1 + [H] | 114.2 |
| C-H | ClCC1C=CC(c2[c]cc(Cl)cc2)C=C1 + [H] | 112.7 |
| C-H | ClCC1C=[C]C(c2ccc(Cl)cc2)C=C1 + [H] | 110.6 |
| C-H | ClCC1[C]=CC(c2ccc(Cl)cc2)C=C1 + [H] | 110.2 |
| C-H | Cl[CH]C1C=CC(c2ccc(Cl)cc2)C=C1 + [H] | 98.2 |
| C-Cl | ClCC1C=CC(c2cc[c]cc2)C=C1 + [Cl] | 97.2 |
| C-Cl | [Cl] + [CH2]C1C=CC(c2ccc(Cl)cc2)C=C1 | 85.8 |
| C-C | ClCC1C=C[CH]C=C1 + Clc1cc[c]cc1 | 79.4 |
| C-H | ClC[C]1C=CC(c2ccc(Cl)cc2)C=C1 + [H] | 74.8 |
| C-H | ClCC1C=C[C](c2ccc(Cl)cc2)C=C1 + [H] | 71.3 |
| C-C | [CH2]Cl + Clc1ccc(C2C=C[CH]C=C2)cc1 | 64.5 |

## CCCOc1cccc(S)c1

| bond | radicals formed | bond dissociation enthalpy (kcal/mol) |
| --- | --- | --- |
| C-H | CCCOc1cc[c]c(S)c1 + [H] | 113.9 |
| C-H | CCCOc1[c]ccc(S)c1 + [H] | 113.3 |
| C-H | CCCOc1[c]c(S)ccc1 + [H] | 113.0 |
| C-H | CCCOc1c[c]cc(S)c1 + [H] | 112.5 |
| C-O | CCC[O] + Sc1c[c]ccc1 | 102.1 |
| C-H | [CH2]CCOc1cccc(S)c1 + [H] | 101.7 |
| C-H | C[CH]COc1cccc(S)c1 + [H] | 100.1 |
| C-H | CC[CH]Oc1cccc(S)c1 + [H] | 96.5 |
| C-C | [CH3] + [CH2]COc1cccc(S)c1 | 90.9 |
| C-C | [CH2]C + [CH2]Oc1cccc(S)c1 | 88.0 |
| C-S | CCCOc1c[c]ccc1 + [SH] | 87.6 |
| S-H | CCCOc1cccc([S])c1 + [H] | 80.0 |
| C-O | [CH2]CC + [O]c1cccc(S)c1 | 67.9 |